Computed isomers (gas phase, 298.15 K)

C4H3FN2O4 (±0.9 kJ/mol)

| isomer | enthalpy above the lowest of these (kJ/mol) |
| --- | --- |
| O=C1NC(=O)[C@H](F)[C@@H]1[N+](=O)[O-] | 9 |
| O=C1NC(=O)[C@@H]([N+](=O)[O-])[C@@H]1F | 0 |

C16H19N (±3 kJ/mol)

| isomer | enthalpy above the lowest of these (kJ/mol) |
| --- | --- |
| CC(C)[C@@H]1C=CCC[C@H]1c1ccc(C#N)cc1 | 1 |
| CC(C)(C)C1=CCC[C@@H]1c1ccc(C#N)cc1 | 0 |